## Electron affinities of radicals (calculated, gas phase, 298.15 K, from a machine-learned potential, ±1.9 kJ/mol)

| radical | anion | electron affinity (kJ/mol) |
| --- | --- | --- |
| CSc1ccc([NH])o1 | CSc1ccc([NH-])o1 | 147.1 |
| CSc1ccc([O])o1 | CSc1ccc([O-])o1 | 185.9 |